Geometry (calculated, isolated molecules, Å, at the energy minimum):

25
C9H15N
C 1.13 3.35 0.57
C 0.32 2.14 0.44
H -0.96 -4.05 -0.16
H 0.90 -0.89 -0.83
H -0.27 -3.11 1.15
H -0.81 0.23 -2.21
C -0.70 0.50 -1.16
H 1.12 1.61 -1.48
C -0.95 -1.92 -0.55
H -0.66 2.36 0.87
C -0.35 -3.18 0.06
C -0.09 -0.68 -0.40
N 1.79 4.30 0.66
C 0.14 1.76 -1.04
C 0.12 -0.29 1.07
H -1.93 -1.73 -0.11
H -0.33 2.59 -1.57
H -1.70 0.69 -0.77
H -1.13 -2.09 -1.62
H -0.87 -0.13 1.53
H 0.59 -1.10 1.61
C 0.96 0.98 1.21
H 0.65 -3.37 -0.33
H 1.96 0.80 0.82
H 1.06 1.25 2.26

Structure: CC[C@H]1CC[C@H](C#N)CC1

27
C9H15F3
C 2.42 -0.97 1.58
C -1.31 0.03 -0.46
C -0.26 -0.83 -1.18
C 0.03 -0.23 1.68
H -0.02 -0.55 2.72
H -0.39 1.58 -2.72
H -1.85 2.05 -0.07
C -1.10 1.53 -0.66
H -0.13 1.84 -0.26
F 2.40 -1.34 2.87
H -1.69 -1.38 1.12
C -1.20 1.97 -2.11
H 0.78 -2.14 1.03
C 1.12 -0.71 -0.54
H -0.21 -0.58 -2.23
H 0.37 0.81 1.68
H 1.49 0.31 -0.64
H -1.17 3.06 -2.19
H -0.58 -1.88 -1.13
H -2.05 0.28 1.55
H -2.29 -0.22 -0.89
F 3.33 -1.75 0.97
C 1.06 -1.08 0.94
C -1.34 -0.35 1.02
F 2.90 0.28 1.54
H -2.14 1.63 -2.56
H 1.83 -1.36 -1.06

Structure: CC[C@H]1CC[C@@H](C(F)(F)F)CC1

28
C9H17NO
H -0.73 2.40 0.80
H 1.45 -0.10 -1.14
H 1.32 1.39 1.53
C 1.08 1.31 0.47
H -0.50 0.80 -1.77
H 1.06 -1.21 1.66
H -0.96 0.35 2.02
H 1.93 -3.23 1.79
H 1.62 2.12 -0.03
C -0.79 1.68 -1.19
C 0.84 -1.20 0.59
C -0.43 1.49 0.28
C -2.27 1.96 -1.42
N 1.86 -3.40 0.80
H -2.89 1.10 -1.17
H 2.66 -0.13 0.13
H -0.20 2.51 -1.58
O 1.16 -2.72 -1.23
H -2.23 0.40 0.81
H -2.60 2.80 -0.82
C 1.29 -2.50 -0.04
C 1.58 -0.03 -0.06
H -0.90 -1.13 -0.66
C -0.68 -1.04 0.40
H 2.15 -4.29 0.43
H -2.46 2.20 -2.47
C -1.15 0.31 0.94
H -1.20 -1.85 0.91

Structure: CC[C@H]1CC[C@@H](C(N)=O)CC1

28
C9H17NO
C 0.72 -1.24 0.37
H -1.18 0.52 1.31
H 1.04 -2.25 0.10
H 0.76 -1.17 1.46
C -3.67 -0.18 0.35
C 1.23 1.20 0.14
C 3.08 -0.44 0.37
H -0.75 -1.13 -1.20
H -2.61 0.56 -1.38
C -0.70 -0.99 -0.11
C -0.20 1.44 -0.35
O 3.30 -0.38 1.57
C 1.70 -0.21 -0.20
C -1.18 0.42 0.22
H -3.53 -1.23 0.10
H 4.99 -0.89 -0.19
H -0.23 1.38 -1.45
H -1.37 -1.74 0.33
C -2.59 0.69 -0.29
H 3.87 -0.80 -1.51
H -0.52 2.45 -0.08
H 1.91 1.94 -0.30
H -4.66 0.12 0.01
H 1.73 -0.32 -1.29
N 4.06 -0.71 -0.53
H -3.64 -0.08 1.44
H -2.83 1.74 -0.10
H 1.28 1.32 1.22

Structure: CC[C@H]1CC[C@H](C(N)=O)CC1

30
C10H20
H 1.03 -2.65 -2.94
H 1.75 0.32 -2.70
H -0.52 -1.28 -1.46
H 0.88 -0.61 1.96
H -2.14 0.02 2.43
C 1.02 -0.49 -2.72
C -0.60 0.85 -1.36
H 1.60 -1.55 -0.21
H -2.04 1.77 2.38
H 0.14 1.62 1.19
C 0.20 -0.45 -1.44
C 0.23 -0.51 1.09
H 0.09 1.67 3.73
C -0.65 0.86 3.73
H 2.22 -1.83 -3.94
C 1.73 -1.82 -2.96
H -1.24 0.95 -2.23
H 0.10 1.69 -1.38
C -0.58 0.78 1.17
H -1.98 1.87 -0.04
H -0.12 -0.08 3.89
C -1.43 0.93 -0.08
H -2.18 0.13 -0.09
H -1.30 1.02 4.59
H 1.81 0.20 -0.19
C 1.05 -0.60 -0.19
C -1.44 0.86 2.43
H 2.50 -2.00 -2.21
H -0.47 -1.36 1.13
H 0.35 -0.29 -3.57

Structure: CC[C@H]1CC[C@H](CC)CC1

28
C9H18S
H 0.51 -2.13 0.68
H 0.40 -1.29 -1.66
H 0.09 2.44 -1.19
H -1.74 2.94 0.32
H -1.46 -0.75 0.07
C -1.88 1.91 0.64
H -1.00 -0.50 1.74
C 1.12 -0.86 -0.96
H -1.63 2.29 2.75
H 1.94 -3.66 -0.19
C 0.63 -1.07 0.47
H 1.45 -3.60 -1.90
C -0.04 1.37 -1.00
H -0.81 1.01 -1.70
C -0.56 1.16 0.43
H -2.63 0.88 2.40
C 1.27 0.63 -1.26
C -0.68 -0.33 0.71
H 0.18 1.58 1.12
H 3.13 -3.96 -1.46
H 2.05 1.04 -0.61
H -3.28 2.49 2.18
S 2.72 -1.65 -1.29
C 2.25 -3.38 -1.19
H -2.63 1.48 -0.03
H 1.40 -0.69 1.15
C -2.38 1.89 2.07
H 1.59 0.78 -2.29

Structure: CC[C@H]1CC[C@H](SC)CC1